# Computed vibrations of CC(=O)[C@H]1C=CCC[C@@H]1C#N, C9H11NO (isolated molecules, harmonic)

Harmonic vibrations (cm^-1): 55, 79, 124, 131, 137, 193, 255, 304, 355, 399, 430, 467, 536, 578, 598, 621, 712, 767, 831, 838, 895, 939, 959, 972, 997, 1013, 1042, 1081, 1088, 1130, 1164, 1204, 1210, 1264, 1282, 1308, 1335, 1367, 1376, 1394, 1397, 1430, 1475, 1482, 1485, 1502, 1702, 1772, 2289, 3019, 3028, 3048, 3063, 3080, 3094, 3116, 3119, 3162, 3166, 3183
Zero-point energy: 479 kJ/mol
Entropy at 298.15 K (vibrations below 60 cm^-1 counted as 60): 423.6 J/(mol K)
Rotational constants (GHz): 1.684, 0.880, 0.784